**Computed deprotonation enthalpies (isolated molecules, 298.15 K, ±0.5 kcal/mol)**

CC(=O)OC1CCN(Br)C1:

| ion formed | atom | deprotonation enthalpy (kcal/mol) |
| --- | --- | --- |
| [CH2-]C(=O)OC1CCN(Br)C1 | C | 365.2 |

NC(=O)c1c[nH]c(Cl)n1:

| ion formed | atom | deprotonation enthalpy (kcal/mol) |
| --- | --- | --- |
| NC(=O)c1c[n-]c(Cl)n1 | N | 328.6 |
| [NH-]C(=O)c1c[nH]c(Cl)n1 | N | 362.5 |

N#Cc1cccc(C(=O)Cc2ccccc2)c1:

| ion formed | atom | deprotonation enthalpy (kcal/mol) |
| --- | --- | --- |
| N#Cc1cccc(C(=O)[CH-]c2ccccc2)c1 | C | 336.9 |

N#CCCC(=O)N=CC(F)(F)F:

| ion formed | atom | deprotonation enthalpy (kcal/mol) |
| --- | --- | --- |
| N#CC[CH-]C(=O)N=CC(F)(F)F | C | 335.7 |
| N#C[CH-]CC(=O)N=CC(F)(F)F | C | 353.9 |

CC(=O)OC(N)C(=O)OCO:

| ion formed | atom | deprotonation enthalpy (kcal/mol) |
| --- | --- | --- |
| [CH2-]C(=O)OC(N)C(=O)OCO | C | 357.2 |
| CC(=O)O[C-](N)C(=O)OCO | C | 358.4 |

O=C(Cc1ncno1)c1cccnc1:

| ion formed | atom | deprotonation enthalpy (kcal/mol) |
| --- | --- | --- |
| O=C([CH-]c1ncno1)c1cccnc1 | C | 331.8 |